**Computed tautomeric equilibria (isolated molecules, 298.15 K, ±0.5 kcal/mol)**

tautomer A: tautomer B, ΔH (A to B) (kcal/mol), ΔG (A to B) (kcal/mol)
- FNC(=S)Nc1ccco1: FN=C(S)N=C1CC=CO1, 6.7, 6.4
- FNC(=S)Nc1ccco1: FNC(=S)N=C1CC=CO1, 11.2, 11.3
- FNC(=S)Nc1ccco1: FNC(S)=Nc1ccco1, 9.4, 9.3
- N#CCNS(=O)(=O)C[N+](=O)[O-]: N#CCNS(=O)(=O)C=[N+]([O-])O, 11.3, 11.3
- CC(C)CC(=O)c1cccc(C(C)C)c1: CC(C)C=C(O)c1cccc(C(C)C)c1, 11.6, 11.3
- CCNC(=O)OCN(C)C: CCN=C(O)OCN(C)C, 21.6, 21.6